A distorted molecule: calculated forces (kcal/mol/Å, ±0.2) and positions (Å); atoms in the order of the SMILES, hydrogens last

## CN(/C=C/N)CCF

Energy above the relaxed shape: 137.3 kcal/mol

C1: force (-114.7, -37.9, -185.1); at (-0.377, 0.831, 1.525)
N2: force (-178.7, 110.9, -44.3); at (0.558, 0.611, 0.389)
C3: force (55.5, -47.0, -59.5); at (-0.151, 0.621, -0.833)
C4: force (8.5, 58.0, 292.5); at (-1.394, 0.349, -1.251)
N5: force (-154.2, 44.1, -88.6); at (-2.064, 0.232, -2.318)
C6: force (127.0, -76.7, 36.4); at (1.638, -0.117, 0.421)
C7: force (-228.9, 112.2, 0.4); at (1.426, -1.585, 0.660)
F8: force (-5.9, 31.0, -69.4); at (1.077, -1.961, 2.105)
H9: force (38.1, -30.2, 29.7); at (-1.115, 1.667, 1.171)
H10: force (112.3, 45.0, 171.0); at (0.248, 0.954, 2.196)
H11: force (-5.0, 10.0, 9.3); at (-0.928, -0.114, 1.650)
H12: force (19.1, 13.1, -12.8); at (0.540, 0.365, -1.624)
H13: force (17.6, -25.3, -76.4); at (-2.054, 0.560, -0.156)
H14: force (9.4, -50.2, 26.2); at (-2.688, 1.114, -2.492)
H15: force (75.5, -6.4, -94.7); at (-1.551, 0.429, -3.071)
H16: force (23.3, 23.2, -4.7); at (2.147, 0.084, 1.365)
H17: force (-17.8, -7.3, 42.2); at (2.278, 0.031, -0.543)
H18: force (2.0, 4.3, 65.9); at (0.698, -1.881, -0.260)
H19: force (216.9, -170.7, -38.1); at (2.046, -2.211, 0.529)